# Calculated vibrations of CC[C@]1([C@@H](CO)[N+](=O)[O-])CC[C@]([C@H](O)CN)(P(C)C)C1, C13H27N2O4P (gas phase, harmonic)

Harmonic vibrations (cm^-1): 47, 53, 62, 70, 87, 96, 112, 118, 135, 159, 166, 179, 196, 211, 215, 225, 235, 255, 261, 263, 272, 288, 296, 316, 324, 348, 359, 382, 394, 429, 436, 492, 495, 534, 572, 586, 596, 624, 690, 698, 722, 725, 757, 777, 827, 834, 835, 853, 876, 882, 896, 903, 920, 935, 967, 969, 972, 992, 1001, 1015, 1035, 1054, 1067, 1080, 1100, 1108, 1133, 1142, 1153, 1160, 1196, 1215, 1236, 1244, 1252, 1275, 1299, 1315, 1318, 1322, 1330, 1334, 1337, 1340, 1364, 1367, 1370, 1387, 1399, 1405, 1421, 1423, 1442, 1452, 1460, 1464, 1474, 1479, 1496, 1497, 1498, 1501, 1505, 1508, 1521, 1527, 1596, 1660, 2918, 3021, 3022, 3026, 3029, 3034, 3039, 3043, 3053, 3060, 3065, 3095, 3096, 3103, 3106, 3110, 3111, 3113, 3121, 3123, 3124, 3150, 3152, 3511, 3601, 3719, 3822
Zero-point energy: 11.131 eV
Entropy at 298.15 K (vibrations below 60 cm^-1 counted as 60): 650.9 J/(mol K)
Rotational constants (GHz): 0.465, 0.221, 0.186